Proton affinities, calculated (isolated molecules, 298.15 K, from a machine-learned potential, ±0.4 kcal/mol)

**CC#CC=C=O**

| ion formed | atom | proton affinity (kcal/mol) |
| --- | --- | --- |
| CC#CC=C=[OH+] | O | 157.9 |

**CC(=O)C=C=O**

| ion formed | atom | proton affinity (kcal/mol) |
| --- | --- | --- |
| CC(=[OH+])C=C=O | O | 204.5 |
| CC(=O)C=C=[OH+] | O | 152.2 |

**CC(=O)CC=C=O**

| ion formed | atom | proton affinity (kcal/mol) |
| --- | --- | --- |
| CC(=[OH+])CC=C=O | O | 198.2 |

**CC(=O)NC=C=O**

| ion formed | atom | proton affinity (kcal/mol) |
| --- | --- | --- |
| CC(=[OH+])NC=C=O | O | 206.4 |

**CC(=O)OC=C=O**

| ion formed | atom | proton affinity (kcal/mol) |
| --- | --- | --- |
| CC(=[OH+])OC=C=O | O | 188.2 |

**CC(C)(C)C=C=O**

| ion formed | atom | proton affinity (kcal/mol) |
| --- | --- | --- |
| CC(C)(C)C=C=[OH+] | O | 169.0 |

**CCC=C=O**

| ion formed | atom | proton affinity (kcal/mol) |
| --- | --- | --- |
| CCC=C=[OH+] | O | 165.6 |

**COC(=O)C=C=O**

| ion formed | atom | proton affinity (kcal/mol) |
| --- | --- | --- |
| COC(=[OH+])C=C=O | O | 199.4 |
| C[OH+]C(=O)C=C=O | O | 175.8 |
| COC(=O)C=C=[OH+] | O | 150.4 |

**COC=C=O**

| ion formed | atom | proton affinity (kcal/mol) |
| --- | --- | --- |
| C[OH+]C=C=O | O | 180.2 |
| COC=C=[OH+] | O | 165.4 |

**CP(C)C=C=O**

| ion formed | atom | proton affinity (kcal/mol) |
| --- | --- | --- |
| C[PH+](C)C=C=O | P | 222.3 |
| CP(C)C=C=[OH+] | O | 167.5 |

**CS(=O)C=C=O**

| ion formed | atom | proton affinity (kcal/mol) |
| --- | --- | --- |
| CS(=[OH+])C=C=O | O | 210.1 |
| CS(=O)C=C=[OH+] | O | 158.8 |

**CSC=C=O**

| ion formed | atom | proton affinity (kcal/mol) |
| --- | --- | --- |
| C[SH+]C=C=O | S | 192.5 |
| CSC=C=[OH+] | O | 160.6 |